**Calculated bond dissociation enthalpies (isolated molecules, 298.15 K, from a machine-learned potential, ±0.6 kcal/mol)**

C(=NCOc1ccccc1)Oc1ccccc1

{"bond": "C-H", "radicals_formed": "[c]1ccccc1OC=NCOc1ccccc1 + hydrogen atom ([H])", "bond_dissociation_enthalpy_kcal_per_mol": 114.6}
{"bond": "C-H", "radicals_formed": "[c]1ccccc1OCN=COc1ccccc1 + hydrogen atom ([H])", "bond_dissociation_enthalpy_kcal_per_mol": 114.4}
{"bond": "C-H", "radicals_formed": "[c]1ccc(OCN=COc2ccccc2)cc1 + hydrogen atom ([H])", "bond_dissociation_enthalpy_kcal_per_mol": 113.7}
{"bond": "C-H", "radicals_formed": "[c]1ccc(OC=NCOc2ccccc2)cc1 + hydrogen atom ([H])", "bond_dissociation_enthalpy_kcal_per_mol": 113.3}
{"bond": "C-H", "radicals_formed": "[c]1cccc(OC=NCOc2ccccc2)c1 + hydrogen atom ([H])", "bond_dissociation_enthalpy_kcal_per_mol": 112.8}
{"bond": "C-H", "radicals_formed": "[c]1cccc(OCN=COc2ccccc2)c1 + hydrogen atom ([H])", "bond_dissociation_enthalpy_kcal_per_mol": 112.5}
{"bond": "C-O", "radicals_formed": "[O]CN=COc1ccccc1 + phenyl radical ([c]1ccccc1)", "bond_dissociation_enthalpy_kcal_per_mol": 101.0}
{"bond": "C-H", "radicals_formed": "[C](=NCOc1ccccc1)Oc1ccccc1 + hydrogen atom ([H])", "bond_dissociation_enthalpy_kcal_per_mol": 100.9}
{"bond": "C-O", "radicals_formed": "[O]C=NCOc1ccccc1 + phenyl radical ([c]1ccccc1)", "bond_dissociation_enthalpy_kcal_per_mol": 90.6}
{"bond": "C-H", "radicals_formed": "[CH](N=COc1ccccc1)Oc1ccccc1 + hydrogen atom ([H])", "bond_dissociation_enthalpy_kcal_per_mol": 86.3}
{"bond": "C-N", "radicals_formed": "[N]=COc1ccccc1 + [CH2]Oc1ccccc1", "bond_dissociation_enthalpy_kcal_per_mol": 82.8}
{"bond": "C-O", "radicals_formed": "[CH]=NCOc1ccccc1 + phenoxy radical ([O]c1ccccc1)", "bond_dissociation_enthalpy_kcal_per_mol": 75.8}
{"bond": "C-O", "radicals_formed": "[CH2]N=COc1ccccc1 + phenoxy radical ([O]c1ccccc1)", "bond_dissociation_enthalpy_kcal_per_mol": 60.4}

CSC1CCC=C1[N+](=O)[O-]

{"bond": "C-H", "radicals_formed": "CSC1CC[C]=C1[N+](=O)[O-] + hydrogen atom ([H])", "bond_dissociation_enthalpy_kcal_per_mol": 116.4}
{"bond": "C-H", "radicals_formed": "CSC1[CH]CC=C1[N+](=O)[O-] + hydrogen atom ([H])", "bond_dissociation_enthalpy_kcal_per_mol": 96.3}
{"bond": "C-H", "radicals_formed": "[CH2]SC1CCC=C1[N+](=O)[O-] + hydrogen atom ([H])", "bond_dissociation_enthalpy_kcal_per_mol": 94.1}
{"bond": "C-H", "radicals_formed": "CS[C]1CCC=C1[N+](=O)[O-] + hydrogen atom ([H])", "bond_dissociation_enthalpy_kcal_per_mol": 82.0}
{"bond": "C-H", "radicals_formed": "CSC1C[CH]C=C1[N+](=O)[O-] + hydrogen atom ([H])", "bond_dissociation_enthalpy_kcal_per_mol": 81.7}
{"bond": "C-N", "radicals_formed": "CSC1[C]=CCC1 + O=[N+][O-]", "bond_dissociation_enthalpy_kcal_per_mol": 74.9}
{"bond": "C-S", "radicals_formed": "methyl radical ([CH3]) + O=[N+]([O-])C1=CCCC1[S]", "bond_dissociation_enthalpy_kcal_per_mol": 74.8}
{"bond": "C-S", "radicals_formed": "C[S] + O=[N+]([O-])C1=CCC[CH]1", "bond_dissociation_enthalpy_kcal_per_mol": 58.8}

C#CC1CC(C=C)OC1=O

{"bond": "C-H", "radicals_formed": "[C]#CC1CC(C=C)OC1=O + hydrogen atom ([H])", "bond_dissociation_enthalpy_kcal_per_mol": 133.9}
{"bond": "C-C", "radicals_formed": "[C]#C + C=CC1C[CH]C(=O)O1", "bond_dissociation_enthalpy_kcal_per_mol": 117.2}
{"bond": "C-H", "radicals_formed": "[CH]=CC1CC(C#C)C(=O)O1 + hydrogen atom ([H])", "bond_dissociation_enthalpy_kcal_per_mol": 111.9}
{"bond": "C-H", "radicals_formed": "C#CC1CC([C]=C)OC1=O + hydrogen atom ([H])", "bond_dissociation_enthalpy_kcal_per_mol": 109.6}
{"bond": "C-H", "radicals_formed": "C#CC1[CH]C(C=C)OC1=O + hydrogen atom ([H])", "bond_dissociation_enthalpy_kcal_per_mol": 101.1}
{"bond": "C-C", "radicals_formed": "C#CC1C[CH]OC1=O + vinyl radical ([CH]=C)", "bond_dissociation_enthalpy_kcal_per_mol": 99.7}
{"bond": "C-H", "radicals_formed": "C#C[C]1CC(C=C)OC1=O + hydrogen atom ([H])", "bond_dissociation_enthalpy_kcal_per_mol": 84.0}
{"bond": "C-H", "radicals_formed": "C#CC1C[C](C=C)OC1=O + hydrogen atom ([H])", "bond_dissociation_enthalpy_kcal_per_mol": 82.6}

C#Cc1c[nH]c2cc(C=C)ccc12

{"bond": "C-C", "radicals_formed": "[C]#C + C=Cc1ccc2[c]c[nH]c2c1", "bond_dissociation_enthalpy_kcal_per_mol": 148.3}
{"bond": "C-H", "radicals_formed": "[C]#Cc1c[nH]c2cc(C=C)ccc12 + hydrogen atom ([H])", "bond_dissociation_enthalpy_kcal_per_mol": 124.5}
{"bond": "C-H", "radicals_formed": "C#Cc1[c][nH]c2cc(C=C)ccc12 + hydrogen atom ([H])", "bond_dissociation_enthalpy_kcal_per_mol": 120.2}
{"bond": "C-C", "radicals_formed": "C#Cc1c[nH]c2c[c]ccc12 + vinyl radical ([CH]=C)", "bond_dissociation_enthalpy_kcal_per_mol": 116.4}
{"bond": "C-H", "radicals_formed": "C#Cc1c[nH]c2cc(C=C)c[c]c12 + hydrogen atom ([H])", "bond_dissociation_enthalpy_kcal_per_mol": 114.0}
{"bond": "C-H", "radicals_formed": "C#Cc1c[nH]c2[c]c(C=C)ccc12 + hydrogen atom ([H])", "bond_dissociation_enthalpy_kcal_per_mol": 113.7}
{"bond": "C-H", "radicals_formed": "C#Cc1c[nH]c2cc(C=C)[c]cc12 + hydrogen atom ([H])", "bond_dissociation_enthalpy_kcal_per_mol": 112.5}
{"bond": "C-H", "radicals_formed": "[CH]=Cc1ccc2c(C#C)c[nH]c2c1 + hydrogen atom ([H])", "bond_dissociation_enthalpy_kcal_per_mol": 110.9}
{"bond": "C-H", "radicals_formed": "C#Cc1c[nH]c2cc([C]=C)ccc12 + hydrogen atom ([H])", "bond_dissociation_enthalpy_kcal_per_mol": 103.0}
{"bond": "N-H", "radicals_formed": "C#CC1=C[N]c2cc(C=C)ccc21 + hydrogen atom ([H])", "bond_dissociation_enthalpy_kcal_per_mol": 87.6}

CC(=O)OCCc1cccc(OC(C)=O)c1

{"bond": "C-H", "radicals_formed": "CC(=O)OCCc1cc[c]c(OC(C)=O)c1 + hydrogen atom ([H])", "bond_dissociation_enthalpy_kcal_per_mol": 114.9}
{"bond": "C-H", "radicals_formed": "CC(=O)OCCc1[c]c(OC(C)=O)ccc1 + hydrogen atom ([H])", "bond_dissociation_enthalpy_kcal_per_mol": 113.5}
{"bond": "C-H", "radicals_formed": "CC(=O)OCCc1[c]ccc(OC(C)=O)c1 + hydrogen atom ([H])", "bond_dissociation_enthalpy_kcal_per_mol": 112.3}
{"bond": "C-H", "radicals_formed": "CC(=O)OCCc1c[c]cc(OC(C)=O)c1 + hydrogen atom ([H])", "bond_dissociation_enthalpy_kcal_per_mol": 111.7}
{"bond": "C-C", "radicals_formed": "[CH2]COC(C)=O + CC(=O)Oc1c[c]ccc1", "bond_dissociation_enthalpy_kcal_per_mol": 104.6}
{"bond": "C-O", "radicals_formed": "CC(=O)OCCc1c[c]ccc1 + CC([O])=O", "bond_dissociation_enthalpy_kcal_per_mol": 100.1}
{"bond": "C-O", "radicals_formed": "acetyl radical (C[C]=O) + CC(=O)Oc1cccc(CC[O])c1", "bond_dissociation_enthalpy_kcal_per_mol": 100.1}
{"bond": "C-H", "radicals_formed": "CC(=O)O[CH]Cc1cccc(OC(C)=O)c1 + hydrogen atom ([H])", "bond_dissociation_enthalpy_kcal_per_mol": 98.7}
{"bond": "C-H", "radicals_formed": "[CH2]C(=O)Oc1cccc(CCOC(C)=O)c1 + hydrogen atom ([H])", "bond_dissociation_enthalpy_kcal_per_mol": 98.5}
{"bond": "C-H", "radicals_formed": "[CH2]C(=O)OCCc1cccc(OC(C)=O)c1 + hydrogen atom ([H])", "bond_dissociation_enthalpy_kcal_per_mol": 98.2}
{"bond": "C-C", "radicals_formed": "methyl radical ([CH3]) + CC(=O)Oc1cccc(CCO[C]=O)c1", "bond_dissociation_enthalpy_kcal_per_mol": 94.3}
{"bond": "C-C", "radicals_formed": "CC(=O)OCCc1cccc(O[C]=O)c1 + methyl radical ([CH3])", "bond_dissociation_enthalpy_kcal_per_mol": 93.2}
{"bond": "C-O", "radicals_formed": "CC([O])=O + [CH2]Cc1cccc(OC(C)=O)c1", "bond_dissociation_enthalpy_kcal_per_mol": 89.9}
{"bond": "C-H", "radicals_formed": "CC(=O)OC[CH]c1cccc(OC(C)=O)c1 + hydrogen atom ([H])", "bond_dissociation_enthalpy_kcal_per_mol": 89.6}
{"bond": "C-C", "radicals_formed": "[CH2]OC(C)=O + [CH2]c1cccc(OC(C)=O)c1", "bond_dissociation_enthalpy_kcal_per_mol": 78.1}
{"bond": "C-O", "radicals_formed": "CC(=O)OCCc1cccc([O])c1 + acetyl radical (C[C]=O)", "bond_dissociation_enthalpy_kcal_per_mol": 76.2}

N#CCC(N)CCc1ccccc1

{"bond": "C-C", "radicals_formed": "[C]#N + [CH2]C(N)CCc1ccccc1", "bond_dissociation_enthalpy_kcal_per_mol": 122.7}
{"bond": "C-H", "radicals_formed": "N#CCC(N)CCc1[c]cccc1 + hydrogen atom ([H])", "bond_dissociation_enthalpy_kcal_per_mol": 112.9}
{"bond": "C-H", "radicals_formed": "N#CCC(N)CCc1cc[c]cc1 + hydrogen atom ([H])", "bond_dissociation_enthalpy_kcal_per_mol": 112.9}
{"bond": "C-H", "radicals_formed": "N#CCC(N)CCc1c[c]ccc1 + hydrogen atom ([H])", "bond_dissociation_enthalpy_kcal_per_mol": 112.4}
{"bond": "C-C", "radicals_formed": "[CH2]CC(N)CC#N + phenyl radical ([c]1ccccc1)", "bond_dissociation_enthalpy_kcal_per_mol": 103.1}
{"bond": "N-H", "radicals_formed": "N#CCC([NH])CCc1ccccc1 + hydrogen atom ([H])", "bond_dissociation_enthalpy_kcal_per_mol": 101.5}
{"bond": "C-H", "radicals_formed": "N#CCC(N)[CH]Cc1ccccc1 + hydrogen atom ([H])", "bond_dissociation_enthalpy_kcal_per_mol": 100.1}
{"bond": "C-H", "radicals_formed": "N#C[CH]C(N)CCc1ccccc1 + hydrogen atom ([H])", "bond_dissociation_enthalpy_kcal_per_mol": 93.6}
{"bond": "C-H", "radicals_formed": "N#CC[C](N)CCc1ccccc1 + hydrogen atom ([H])", "bond_dissociation_enthalpy_kcal_per_mol": 92.4}
{"bond": "C-H", "radicals_formed": "N#CCC(N)C[CH]c1ccccc1 + hydrogen atom ([H])", "bond_dissociation_enthalpy_kcal_per_mol": 88.9}
{"bond": "C-N", "radicals_formed": "N#CC[CH]CCc1ccccc1 + amino radical ([NH2])", "bond_dissociation_enthalpy_kcal_per_mol": 87.3}
{"bond": "C-C", "radicals_formed": "N#CC[CH]N + [CH2]Cc1ccccc1", "bond_dissociation_enthalpy_kcal_per_mol": 84.5}
{"bond": "C-C", "radicals_formed": "[CH2]C(N)CC#N + benzyl radical ([CH2]c1ccccc1)", "bond_dissociation_enthalpy_kcal_per_mol": 78.7}
{"bond": "C-C", "radicals_formed": "[CH2]C#N + N[CH]CCc1ccccc1", "bond_dissociation_enthalpy_kcal_per_mol": 77.9}

CCC(=CCC(C)=O)C1CC1

{"bond": "C-H", "radicals_formed": "CCC(=CCC(C)=O)C1[CH]C1 + hydrogen atom ([H])", "bond_dissociation_enthalpy_kcal_per_mol": 108.6}
{"bond": "C-H", "radicals_formed": "CCC(=[C]CC(C)=O)C1CC1 + hydrogen atom ([H])", "bond_dissociation_enthalpy_kcal_per_mol": 108.2}
{"bond": "C-C", "radicals_formed": "CC[C]=CCC(C)=O + [CH]1CC1", "bond_dissociation_enthalpy_kcal_per_mol": 107.1}
{"bond": "C-H", "radicals_formed": "[CH2]CC(=CCC(C)=O)C1CC1 + hydrogen atom ([H])", "bond_dissociation_enthalpy_kcal_per_mol": 101.9}
{"bond": "C-H", "radicals_formed": "[CH2]C(=O)CC=C(CC)C1CC1 + hydrogen atom ([H])", "bond_dissociation_enthalpy_kcal_per_mol": 96.7}
{"bond": "C-C", "radicals_formed": "ethyl radical ([CH2]C) + CC(=O)CC=[C]C1CC1", "bond_dissociation_enthalpy_kcal_per_mol": 96.0}
{"bond": "C-C", "radicals_formed": "[CH]=C(CC)C1CC1 + [CH2]C(C)=O", "bond_dissociation_enthalpy_kcal_per_mol": 94.6}
{"bond": "C-H", "radicals_formed": "CCC(=CCC(C)=O)[C]1CC1 + hydrogen atom ([H])", "bond_dissociation_enthalpy_kcal_per_mol": 93.7}
{"bond": "C-H", "radicals_formed": "C[CH]C(=CCC(C)=O)C1CC1 + hydrogen atom ([H])", "bond_dissociation_enthalpy_kcal_per_mol": 85.4}
{"bond": "C-C", "radicals_formed": "CCC(=CC[C]=O)C1CC1 + methyl radical ([CH3])", "bond_dissociation_enthalpy_kcal_per_mol": 84.3}
{"bond": "C-H", "radicals_formed": "CCC(=C[CH]C(C)=O)C1CC1 + hydrogen atom ([H])", "bond_dissociation_enthalpy_kcal_per_mol": 77.8}
{"bond": "C-C", "radicals_formed": "methyl radical ([CH3]) + [CH2]C(=CCC(C)=O)C1CC1", "bond_dissociation_enthalpy_kcal_per_mol": 75.1}
{"bond": "C-C", "radicals_formed": "[CH2]C=C(CC)C1CC1 + acetyl radical (C[C]=O)", "bond_dissociation_enthalpy_kcal_per_mol": 67.6}